Calculated positions (pm), relaxed molecules. Atoms in no particular order

| atom | x (pm) | y (pm) | z (pm) |
| --- | --- | --- | --- |
| C1 | 34.3 | 426.0 | -35.7 |
| C2 | 45.4 | -39.1 | 113.9 |
| O3 | -189.3 | -199.2 | -141.8 |
| C4 | 31.8 | 192.6 | 28.7 |
| O5 | 29.6 | -155.4 | -173.3 |
| H6 | 106.7 | 216.9 | 103.2 |
| H7 | 229.3 | -187.8 | 224.5 |
| H8 | -130.9 | -320.3 | -299.9 |
| H9 | 124.9 | -119.4 | 350.4 |
| C10 | -13.8 | 302.2 | -54.1 |
| H11 | 1.8 | 508.7 | -97.1 |
| C12 | -80.1 | -125.0 | -133.9 |
| H13 | 107.2 | 446.6 | 41.6 |
| H14 | -264.7 | -377.7 | -196.5 |
| O15 | -6.7 | -147.5 | 127.0 |
| C16 | -107.9 | 13.7 | -76.4 |
| C17 | -7.2 | 63.7 | 21.1 |
| H18 | -95.9 | -384.2 | -138.2 |
| H19 | -87.8 | 282.4 | -130.2 |
| O20 | -200.5 | 79.2 | -118.3 |
| C21 | -167.9 | -329.4 | -198.3 |
| H22 | 287.7 | -50.9 | 323.4 |
| C23 | 201.3 | -96.6 | 276.6 |
| O24 | 152.6 | 0.6 | 183.1 |

SMILES: C=C/C=C(/C(=O)OC)C(=O)C(=O)OC

---

| atom | x (pm) | y (pm) | z (pm) |
| --- | --- | --- | --- |
| H1 | 73.3 | 185.9 | -342.8 |
| H2 | 26.8 | -436.1 | 359.9 |
| C3 | 64.8 | 255.0 | -259.8 |
| C4 | -10.1 | -293.6 | 205.2 |
| C5 | 1.0 | 70.4 | -112.0 |
| C6 | 129.2 | 436.0 | -408.0 |
| H7 | 83.6 | 457.6 | -199.9 |
| H8 | -47.9 | -184.9 | -49.6 |
| C9 | -37.6 | 14.2 | 15.5 |
| H10 | -99.2 | -102.5 | 244.0 |
| N11 | 160.6 | 478.7 | -511.1 |
| C12 | -60.0 | -116.6 | 33.7 |
| C13 | -27.6 | -343.2 | 346.3 |
| H14 | 11.1 | 1.7 | -195.3 |
| C15 | 25.7 | 201.5 | -131.9 |
| H16 | -133.1 | -357.5 | 369.2 |
| H17 | 16.3 | 271.0 | -49.1 |
| O18 | 68.5 | -344.0 | 128.2 |
| C19 | 90.8 | 385.6 | -280.4 |
| H20 | -47.6 | 82.9 | 98.9 |
| H21 | -200.8 | -216.9 | 159.5 |
| C22 | -98.7 | -177.1 | 164.3 |
| H23 | 10.8 | -268.2 | 415.5 |

SMILES: CC(=O)C/C=C/C=C/C=C/C#N

---

| atom | x (pm) | y (pm) | z (pm) |
| --- | --- | --- | --- |
| C1 | 56.5 | 231.8 | -89.0 |
| H2 | 56.6 | -24.1 | -200.3 |
| H3 | 228.7 | 152.5 | -187.4 |
| H4 | 231.6 | 140.6 | -11.9 |
| H5 | -148.3 | -336.6 | 97.7 |
| O6 | -44.4 | -219.0 | 233.7 |
| H7 | 53.9 | -255.5 | -8.7 |
| H8 | 195.3 | -83.7 | -110.5 |
| C9 | -92.1 | 58.4 | 17.3 |
| H10 | -210.1 | -172.3 | 117.8 |
| H11 | -119.7 | 273.4 | 24.5 |
| C12 | 112.7 | -12.3 | -107.2 |
| H13 | 16.8 | 214.5 | 118.5 |
| H14 | 79.0 | -37.0 | 102.9 |
| H15 | -154.9 | 48.3 | -71.8 |
| H16 | -88.3 | -197.2 | -94.2 |
| C17 | -38.2 | 201.0 | 25.0 |
| H18 | -98.0 | -251.4 | 306.2 |
| F19 | -16.8 | 230.1 | -208.6 |
| C20 | -118.8 | -232.5 | 113.1 |
| C21 | 167.7 | 129.7 | -99.9 |
| H22 | -155.5 | 39.7 | 103.9 |
| C23 | 20.8 | -44.3 | 10.5 |
| C24 | -31.1 | -187.1 | -1.5 |
| H25 | 96.9 | 332.7 | -79.8 |

SMILES: OCC[C@H]1CC[C@@H](F)CC1

---

| atom | x (pm) | y (pm) | z (pm) |
| --- | --- | --- | --- |
| S1 | -126.2 | 107.6 | -71.3 |
| C2 | -100.5 | 198.4 | 209.7 |
| O3 | 211.4 | -31.8 | -113.7 |
| C4 | 14.5 | -165.3 | -101.0 |
| H5 | 26.5 | -29.4 | -353.2 |
| N6 | -77.5 | 227.5 | 345.8 |
| H7 | -48.6 | 268.7 | 145.1 |
| H8 | -125.6 | 163.6 | 407.3 |
| H9 | 100.4 | -188.6 | -362.0 |
| H10 | -78.5 | -159.9 | -157.4 |
| H11 | 20.8 | 227.5 | 368.7 |
| O12 | -50.8 | 64.7 | 177.2 |
| H13 | 203.6 | -42.9 | -366.7 |
| H14 | -71.8 | -182.9 | 95.9 |
| H15 | -206.8 | 199.8 | 186.7 |
| C16 | 114.3 | -87.3 | -324.1 |
| C17 | -60.5 | 22.5 | 52.0 |
| C18 | -4.1 | -116.9 | 41.2 |
| H19 | 45.7 | -270.1 | -100.2 |
| C20 | 122.7 | -87.9 | -174.0 |
| H21 | 91.0 | -117.2 | 94.1 |

SMILES: CC(=O)CCC(=S)OCN

---

| atom | x (pm) | y (pm) | z (pm) |
| --- | --- | --- | --- |
| H1 | -4.4 | -9.8 | -218.4 |
| H2 | -148.9 | -81.9 | 240.5 |
| C3 | -53.2 | -70.5 | 190.1 |
| C4 | 12.0 | -206.3 | 165.7 |
| C5 | 40.7 | 45.6 | -15.0 |
| C6 | -79.2 | 3.7 | 61.4 |
| H7 | 234.3 | 76.1 | -286.6 |
| N8 | -200.5 | 22.1 | 26.3 |
| S9 | 177.3 | 112.9 | 66.2 |
| H10 | 365.8 | 166.9 | -78.0 |
| H11 | -323.9 | 153.2 | -74.4 |
| H12 | 29.5 | -258.1 | 259.9 |
| H13 | -257.1 | 25.5 | -174.1 |
| C14 | -233.6 | 95.8 | -94.1 |
| H15 | -154.7 | 162.9 | -128.6 |
| H16 | 11.6 | -9.9 | 254.1 |
| H17 | -52.2 | -268.7 | 103.8 |
| C18 | 195.8 | 78.1 | -185.9 |
| C19 | 266.6 | 125.2 | -78.9 |
| C20 | 66.4 | 32.8 | -149.2 |
| H21 | 107.9 | -195.4 | 115.0 |

SMILES: CC/C(=N/C)c1cccs1

---

| atom | x (pm) | y (pm) | z (pm) |
| --- | --- | --- | --- |
| H1 | 135.1 | -221.5 | -15.4 |
| C2 | 98.2 | 218.4 | -153.1 |
| C3 | -113.9 | 77.3 | 16.9 |
| H4 | -169.5 | -2.2 | -170.9 |
| H5 | 32.2 | -299.7 | 203.5 |
| H6 | -96.9 | 61.2 | 225.1 |
| H7 | 83.2 | 247.3 | -48.7 |
| N8 | -88.7 | -152.6 | 453.7 |
| H9 | -106.4 | 225.0 | -213.1 |
| C10 | 65.8 | -138.4 | -8.0 |
| H11 | 50.7 | -120.5 | -215.7 |
| H12 | 117.4 | -67.6 | 185.8 |
| C13 | -66.1 | -182.0 | 344.2 |
| C14 | 27.2 | -94.9 | 130.2 |
| C15 | -77.9 | 32.7 | -121.6 |
| C16 | 18.3 | -82.5 | -119.5 |
| H17 | -6.9 | 115.6 | -308.4 |
| H18 | -181.9 | 161.4 | 24.5 |
| H19 | 117.1 | 309.2 | -210.1 |
| H20 | 204.1 | 60.4 | -114.1 |
| H21 | -128.0 | -244.4 | 155.0 |
| C22 | -66.5 | 22.2 | 128.7 |
| C23 | -35.9 | -214.5 | 204.9 |
| O24 | 215.5 | 139.7 | -167.0 |
| C25 | -26.7 | 150.4 | -206.9 |

SMILES: N#CC[C@H]1C=C[C@H](CCO)C=C1

---

| atom | x (pm) | y (pm) | z (pm) |
| --- | --- | --- | --- |
| H1 | -68.6 | 185.8 | -88.3 |
| O2 | 323.0 | -360.3 | 319.3 |
| C3 | -3.3 | 56.1 | -302.7 |
| H4 | -58.9 | -378.3 | 261.8 |
| H5 | -46.1 | 189.2 | 192.5 |
| H6 | 299.1 | -153.1 | 203.9 |
| H7 | -110.9 | 239.8 | -280.3 |
| C8 | 81.7 | 284.7 | -366.1 |
| H9 | -189.8 | -200.4 | 146.6 |
| C10 | -82.8 | -189.7 | 159.0 |
| C11 | 125.7 | -273.1 | 238.2 |
| C12 | -40.1 | 193.6 | -349.7 |
| C13 | -18.9 | -76.0 | 110.2 |
| H14 | -92.4 | 186.0 | -445.1 |
| C15 | 192.4 | -161.3 | 190.5 |
| C16 | -132.1 | 139.5 | 148.9 |
| C17 | -11.1 | -289.5 | 223.6 |
| H18 | 168.6 | 24.8 | 86.5 |
| H19 | -195.4 | -9.5 | 11.9 |
| O20 | 142.0 | -476.4 | 345.6 |
| C21 | 119.0 | -62.7 | 126.1 |
| H22 | 151.9 | 241.8 | -437.5 |
| N23 | -27.6 | 96.9 | -63.5 |
| H24 | -341.8 | 122.0 | 143.2 |
| C25 | -255.7 | 171.4 | 186.4 |
| H26 | 28.7 | -15.7 | -377.0 |
| H27 | 52.7 | 383.3 | -401.9 |
| C28 | -0.8 | 16.5 | -174.9 |
| H29 | 134.0 | 296.3 | -271.2 |
| C30 | -100.8 | 34.3 | 46.2 |
| H31 | 29.1 | -84.5 | -149.8 |
| H32 | -273.9 | 247.1 | 261.2 |
| N33 | 202.8 | -378.0 | 306.1 |

SMILES: C=C[C@@H](N/C=C\CC)c1ccc([N+](=O)[O-])cc1

---

| atom | x (pm) | y (pm) | z (pm) |
| --- | --- | --- | --- |
| N1 | 100.5 | 127.7 | -90.8 |
| H2 | 163.5 | 310.6 | -23.8 |
| C3 | -48.0 | -24.0 | 28.8 |
| H4 | 80.2 | 207.8 | 97.4 |
| C5 | 69.8 | -91.7 | -182.9 |
| C6 | -199.9 | -96.0 | 188.6 |
| H7 | 9.4 | -168.6 | 177.4 |
| H8 | 158.7 | -54.3 | 3.0 |
| C9 | -277.0 | -8.1 | 118.0 |
| H10 | 32.3 | -262.5 | -246.2 |
| O11 | 101.8 | -50.1 | -291.1 |
| C12 | 76.0 | -10.6 | -54.5 |
| S13 | -190.1 | 64.6 | -10.4 |
| H14 | 154.6 | 133.6 | -175.9 |
| F15 | 273.0 | 166.2 | 62.8 |
| H16 | -235.5 | -151.1 | 274.2 |
| O17 | 29.6 | -217.5 | -160.8 |
| C18 | -67.8 | -104.8 | 137.0 |
| H19 | -379.5 | 19.5 | 136.0 |
| C20 | 148.6 | 209.5 | 12.9 |

SMILES: O=C(O)[C@@H](NCF)c1cccs1